# Calculated effects of one substituent (isolated molecules, 298.15 K, ±0.02 eV)

## Bond dissociation enthalpy

{"substituent": "silyl", "molecule": "CN(C)CC(=N)[SiH3]", "product": "[CH2]N(C)C + N=[C][SiH3]", "bond_dissociation_enthalpy_ev": 3.246}
{"substituent": "H", "molecule": "CN(C)CC=N", "product": "[CH2]N(C)C + [CH]=N", "bond_dissociation_enthalpy_ev": 3.505}
{"substituent": "2-thienyl", "molecule": "CN(C)CC(=N)c1cccs1", "product": "[CH2]N(C)C + N=[C]c1cccs1", "bond_dissociation_enthalpy_ev": 3.510}
{"substituent": "methylsulfinyl", "molecule": "CN(C)CC(=N)S(C)=O", "product": "[CH2]N(C)C + CS(=O)[C]=N", "bond_dissociation_enthalpy_ev": 3.696}
{"substituent": "methoxy", "molecule": "COC(=N)CN(C)C", "product": "CO[C]=N + [CH2]N(C)C", "bond_dissociation_enthalpy_ev": 3.776}
{"substituent": "carbamoyl", "molecule": "CN(C)CC(=N)C(N)=O", "product": "[CH2]N(C)C + N=[C]C(N)=O", "bond_dissociation_enthalpy_ev": 3.781}

## Oxidation of the sulfur atom with hydrogen peroxide with OO

{"substituent": "mercapto", "molecule": "O=C(CS)SCc1cccs1", "product": "O=C(CS)S(=O)Cc1cccs1 + O", "reaction_enthalpy_ev": -1.927}
{"substituent": "propynyl", "molecule": "CC#CCC(=O)SCc1cccs1", "product": "CC#CCC(=O)S(=O)Cc1cccs1 + O", "reaction_enthalpy_ev": -1.890}
{"substituent": "hydroxymethyl", "molecule": "O=C(CCO)SCc1cccs1", "product": "O=C(CCO)S(=O)Cc1cccs1 + O", "reaction_enthalpy_ev": -1.881}
{"substituent": "chloromethyl", "molecule": "O=C(CCCl)SCc1cccs1", "product": "O=C(CCCl)S(=O)Cc1cccs1 + O", "reaction_enthalpy_ev": -1.874}
{"substituent": "H", "molecule": "CC(=O)SCc1cccs1", "product": "CC(=O)S(=O)Cc1cccs1 + O", "reaction_enthalpy_ev": -1.870}
{"substituent": "nitro", "molecule": "O=C(C[N+](=O)[O-])SCc1cccs1", "product": "O=C(C[N+](=O)[O-])S(=O)Cc1cccs1 + O", "reaction_enthalpy_ev": -1.843}

## Proton affinity

{"substituent": "hydroxy", "molecule": "O=Cc1ncccc1O", "product": "O=Cc1[nH+]cccc1O", "proton_affinity_ev": 9.200}
{"substituent": "fluoro", "molecule": "O=Cc1ncccc1F", "product": "O=Cc1[nH+]cccc1F", "proton_affinity_ev": 9.322}
{"substituent": "trifluoromethoxy", "molecule": "O=Cc1ncccc1OC(F)(F)F", "product": "O=Cc1[nH+]cccc1OC(F)(F)F", "proton_affinity_ev": 9.346}
{"substituent": "chloro", "molecule": "O=Cc1ncccc1Cl", "product": "O=Cc1[nH+]cccc1Cl", "proton_affinity_ev": 9.398}
{"substituent": "bromo", "molecule": "O=Cc1ncccc1Br", "product": "O=Cc1[nH+]cccc1Br", "proton_affinity_ev": 9.425}
{"substituent": "H", "molecule": "2-formylpyridine, O=Cc1ccccn1", "product": "O=Cc1cccc[nH+]1", "proton_affinity_ev": 9.439}
{"substituent": "acetoxy", "molecule": "CC(=O)Oc1cccnc1C=O", "product": "CC(=O)Oc1ccc[nH+]c1C=O", "proton_affinity_ev": 9.499}
{"substituent": "propargyl", "molecule": "C#CCc1cccnc1C=O", "product": "C#CCc1ccc[nH+]c1C=O", "proton_affinity_ev": 9.513}
{"substituent": "amino", "molecule": "Nc1cccnc1C=O", "product": "Nc1ccc[nH+]c1C=O", "proton_affinity_ev": 9.541}
{"substituent": "methyl", "molecule": "Cc1cccnc1C=O", "product": "Cc1ccc[nH+]c1C=O", "proton_affinity_ev": 9.585}
{"substituent": "aminomethyl", "molecule": "NCc1cccnc1C=O", "product": "NCc1ccc[nH+]c1C=O", "proton_affinity_ev": 9.689}
{"substituent": "4-chlorophenyl", "molecule": "O=Cc1ncccc1-c1ccc(Cl)cc1", "product": "O=Cc1[nH+]cccc1-c1ccc(Cl)cc1", "proton_affinity_ev": 9.725}